## Computed electron affinities of radicals (isolated molecules, 298.15 K, machine-learned potential, ±3 kJ/mol)

radical	anion	electron affinity (kJ/mol)
CC#CC=CC=CC=Cc1ccc([NH])cc1	CC#CC=CC=CC=Cc1ccc([NH-])cc1	208.7